## Vibrations of NC(=O)[C@@H]1NC(=O)[C@@H]1CO, C5H8N2O3, calculated (isolated molecules, harmonic)

Vibrational wavenumbers, cm⁻¹: 73, 81, 160, 170, 190, 279, 311, 357, 392, 467, 510, 535, 565, 569, 641, 668, 732, 767, 856, 916, 978, 1013, 1055, 1090, 1102, 1140, 1151, 1177, 1237, 1272, 1325, 1345, 1364, 1402, 1418, 1456, 1516, 1613, 1752, 1865, 3001, 3099, 3105, 3113, 3595, 3597, 3733, 3735
Zero-point energy: 373.8 kJ/mol
Entropy at 298.15 K (vibrations below 60 cm^-1 counted as 60): 400.9 J/(mol K)
Rotational constants (GHz): 1.810, 1.229, 0.836